# Reaction thermochemistry (computed, gas phase, 298.15 K, ±3 kJ/mol)

| reaction | reaction enthalpy (kJ/mol) |
| --- | --- |
| Nc1ncc(SCCl)cn1 + hydrogen chloride, Cl → CSc1cnc(N)nc1 + chlorine, ClCl | 114.8 |
| O=CC(Cl)C(=O)OCBr + hydrogen chloride, Cl → O=CCC(=O)OCBr + chlorine, ClCl | 92.6 |
| C=COC(Cl)(C=C)CN + hydrogen chloride, Cl → C=COC(C=C)CN + chlorine, ClCl | 136.0 |
| O=C(O)C=CCCl + water, O → O=C(C=CCCl)OO + hydrogen, [H][H] | 327.5 |